Conformers, computed (gas phase, atoms numbered as in the SMILES, hydrogens last, from a machine-learned potential, ±0.4 kJ/mol)

CC(C)c1ccc(/C=N\O)cc1/C=N\O

conformer: shape | ΔE (kJ/mol)
1: C1-C2-C4-C5 -63°; C6-C7-C8-N9 178°; C8-N9-O10-H26 180°; C11-C12-C13-N14 -119°; C13-N14-O15-H29 177° | 0.0
2: C1-C2-C4-C5 41°; C6-C7-C8-N9 3°; C8-N9-O10-H26 180°; C11-C12-C13-N14 -43°; C13-N14-O15-H29 -176° | 0.9
3: C1-C2-C4-C5 -66°; C6-C7-C8-N9 -3°; C8-N9-O10-H26 -180°; C11-C12-C13-N14 49°; C13-N14-O15-H29 177° | 1.6
4: C1-C2-C4-C5 -65°; C6-C7-C8-N9 177°; C8-N9-O10-H26 -180°; C11-C12-C13-N14 -49°; C13-N14-O15-H29 -177° | 3.2
5: C1-C2-C4-C5 -127°; C6-C7-C8-N9 -3°; C8-N9-O10-H26 -179°; C11-C12-C13-N14 47°; C13-N14-O15-H29 177° | 7.4

C[Si](C)(C)c1ccccc1O

1: C1-Si2-C5-C6 -120°; C9-C10-O11-H25 0° | 0.0
2: C1-Si2-C5-C6 -119°; C9-C10-O11-H25 -180° | 7.0

C#C/C=N/C(=O)CC1CC1

1: C3-N4-C5-O6 -45°; N4-C5-C7-C8 -170°; C5-C7-C8-C9 158° | 0.0
2: C3-N4-C5-O6 43°; N4-C5-C7-C8 -179°; C5-C7-C8-C9 86° | 0.7
3: C3-N4-C5-O6 -50°; N4-C5-C7-C8 -77°; C5-C7-C8-C9 83° | 1.1
4: C3-N4-C5-O6 43°; N4-C5-C7-C8 -70°; C5-C7-C8-C9 -147° | 1.2

19
C#C/C=N/C(=O)CC1CC1 conformer 1, 0.0 kJ/mol
C -2.724 0.055 4.390
C -1.875 0.093 3.533
C -0.826 0.086 2.565
N -0.899 0.782 1.497
C 0.246 0.702 0.653
O 1.372 0.768 1.082
C -0.110 0.614 -0.808
C 1.066 0.290 -1.679
C 0.825 -0.317 -3.030
C 1.415 -1.148 -1.922
H -3.480 0.042 5.135
H 0.044 -0.535 2.782
H -0.904 -0.129 -0.923
H -0.564 1.572 -1.075
H 1.899 0.973 -1.593
H 1.472 -0.024 -3.841
H -0.199 -0.514 -3.313
H 2.458 -1.414 -1.986
H 0.782 -1.897 -1.467

19
C#C/C=N/C(=O)CC1CC1 conformer 2, 0.7 kJ/mol
C -2.609 -0.065 4.600
C -2.279 0.007 3.442
C -1.959 0.075 2.052
N -0.758 0.241 1.652
C -0.611 0.330 0.235
O -1.364 0.971 -0.456
C 0.598 -0.414 -0.269
C 0.778 -0.319 -1.754
C 1.520 0.853 -2.321
C 2.149 -0.515 -2.334
H -2.879 -0.121 5.625
H -2.787 -0.016 1.347
H 1.467 -0.010 0.257
H 0.509 -1.450 0.070
H -0.055 -0.681 -2.340
H 1.911 1.577 -1.620
H 1.178 1.266 -3.256
H 2.960 -0.702 -1.646
H 2.231 -1.025 -3.281

19
C#C/C=N/C(=O)CC1CC1 conformer 3, 1.1 kJ/mol
C 0.516 2.001 3.826
C -0.082 1.502 2.905
C -0.821 0.984 1.797
N -0.702 -0.231 1.426
C -1.534 -0.617 0.338
O -2.721 -0.395 0.329
C -0.796 -1.333 -0.762
C -0.010 -0.348 -1.595
C 1.342 0.108 -1.124
C 1.226 -0.812 -2.307
H 1.048 2.420 4.643
H -1.491 1.676 1.285
H -1.528 -1.860 -1.371
H -0.111 -2.055 -0.315
H -0.613 0.386 -2.113
H 1.625 1.133 -1.307
H 1.706 -0.307 -0.196
H 1.428 -0.410 -3.288
H 1.518 -1.843 -2.170

19
C#C/C=N/C(=O)CC1CC1 conformer 4, 1.2 kJ/mol
C 3.633 2.267 2.419
C 2.852 1.396 2.126
C 1.963 0.318 1.829
N 1.081 0.417 0.911
C 0.248 -0.732 0.761
O -0.208 -1.330 1.707
C -0.076 -1.042 -0.674
C -1.015 0.002 -1.232
C -2.029 -0.407 -2.260
C -2.467 -0.069 -0.859
H 4.311 3.048 2.661
H 2.068 -0.591 2.423
H -0.542 -2.026 -0.705
H 0.847 -1.064 -1.257
H -0.588 0.990 -1.330
H -2.262 0.293 -3.047
H -2.048 -1.446 -2.553
H -2.996 0.857 -0.703
H -2.771 -0.883 -0.218

C#C/C=N\C(=O)CC1CC1

1: C3-N4-C5-O6 89°; N4-C5-C7-C8 174°; C5-C7-C8-C9 -84° | 0.0
2: C3-N4-C5-O6 -89°; N4-C5-C7-C8 -177°; C5-C7-C8-C9 156° | 0.0
3: C3-N4-C5-O6 86°; N4-C5-C7-C8 -172°; C5-C7-C8-C9 156° | 0.6
4: C3-N4-C5-O6 -73°; N4-C5-C7-C8 -47°; C5-C7-C8-C9 -147° | 0.9
5: C3-N4-C5-O6 -82°; N4-C5-C7-C8 69°; C5-C7-C8-C9 148° | 3.1

19
C#C/C=N\C(=O)CC1CC1 conformer 1, 0.0 kJ/mol
C -0.325 3.053 -0.690
C -1.286 2.442 -0.292
C -2.422 1.695 0.168
N -2.355 0.594 0.806
C -1.082 0.059 1.125
O -0.517 0.354 2.146
C -0.590 -0.962 0.128
C 0.815 -1.407 0.402
C 1.944 -0.577 -0.129
C 1.646 -1.921 -0.738
H 0.526 3.594 -1.027
H -3.402 2.100 -0.057
H -1.294 -1.798 0.143
H -0.665 -0.521 -0.871
H 0.972 -1.865 1.368
H 1.681 0.303 -0.699
H 2.829 -0.477 0.479
H 1.192 -1.937 -1.719
H 2.333 -2.729 -0.544

19
C#C/C=N\C(=O)CC1CC1 conformer 2, 0.0 kJ/mol
C -1.350 -1.518 2.514
C -0.633 -2.125 1.757
C 0.228 -2.844 0.860
N 0.514 -2.475 -0.325
C -0.056 -1.286 -0.841
O -1.118 -1.294 -1.409
C 0.842 -0.080 -0.699
C 0.197 1.184 -1.184
C 0.690 2.497 -0.650
C -0.657 1.968 -0.234
H -1.993 -0.987 3.172
H 0.666 -3.764 1.232
H 1.767 -0.299 -1.240
H 1.121 0.008 0.355
H -0.129 1.164 -2.213
H 1.486 2.472 0.080
H 0.718 3.341 -1.321
H -1.537 2.453 -0.624
H -0.756 1.584 0.772

19
C#C/C=N\C(=O)CC1CC1 conformer 3, 0.6 kJ/mol
C -2.990 1.236 2.049
C -2.516 1.749 1.065
C -1.951 2.375 -0.096
N -1.167 1.806 -0.925
C -0.826 0.445 -0.736
O -1.524 -0.442 -1.157
C 0.503 0.249 -0.047
C 0.937 -1.186 -0.017
C 2.399 -1.501 0.125
C 1.696 -1.738 -1.185
H -3.412 0.774 2.907
H -2.215 3.413 -0.269
H 0.404 0.662 0.962
H 1.242 0.871 -0.557
H 0.244 -1.861 0.463
H 3.087 -0.670 0.184
H 2.677 -2.361 0.714
H 1.500 -2.757 -1.480
H 1.913 -1.062 -1.999

19
C#C/C=N\C(=O)CC1CC1 conformer 4, 0.9 kJ/mol
C -2.801 -1.199 0.834
C -1.921 -0.690 1.483
C -0.905 -0.063 2.278
N 0.352 -0.191 2.113
C 0.854 -1.052 1.111
O 0.812 -2.252 1.226
C 1.552 -0.336 -0.022
C 0.792 0.852 -0.552
C 0.904 1.189 -2.010
C -0.375 0.612 -1.467
H -3.564 -1.664 0.258
H -1.248 0.576 3.085
H 1.713 -1.075 -0.805
H 2.532 -0.023 0.348
H 0.706 1.688 0.127
H 0.911 2.231 -2.291
H 1.524 0.549 -2.621
H -1.232 1.262 -1.384
H -0.605 -0.415 -1.711

NCC/C(O)=C/C1CC1

1: H10-N1-C2-C3 -167°; N1-C2-C3-C4 68°; C2-C3-C4-O5 -54°; C3-C4-O5-H16 17°; C4-C6-C7-C8 -145°; hydrogen bond O5-H···N1 1.88 Å | 0.0
2: H10-N1-C2-C3 -170°; N1-C2-C3-C4 68°; C2-C3-C4-O5 -52°; C3-C4-O5-H16 15°; C4-C6-C7-C8 36°; hydrogen bond O5-H···N1 1.86 Å | 6.5
3: H10-N1-C2-C3 176°; N1-C2-C3-C4 -67°; C2-C3-C4-O5 -68°; C3-C4-O5-H16 -178°; C4-C6-C7-C8 -56° | 9.5
4: H10-N1-C2-C3 -175°; N1-C2-C3-C4 67°; C2-C3-C4-O5 64°; C3-C4-O5-H16 -176°; C4-C6-C7-C8 -128° | 9.6